Proton affinities, calculated (gas phase, 298.15 K, ±0.02 eV):

2-carbamoylthiophene (NC(=O)c1cccs1)

ion formed: atom; proton affinity (eV)
NC(=[OH+])c1cccs1: O; 9.173

NCc1ccc(N)s1

Nc1ccc(C[NH3+])s1: N; 9.673
NCc1ccc([NH3+])s1: N; 9.176

Nc1ccc(F)s1

[NH3+]c1ccc(F)s1: N; 8.795

O=Cc1ccc(C=O)s1

O=Cc1ccc(C=[OH+])s1: O; 8.484

O=Cc1ccc(CO)s1

OCc1ccc(C=[OH+])s1: O; 9.083
O=Cc1ccc(C[OH2+])s1: O; 8.029

2-formylthiophene (O=Cc1cccs1)

[OH+]=Cc1cccs1: O; 8.792